Computed tautomers (isolated molecules, 298.15 K, machine-learned potential, ±0.5 kcal/mol):

tautomer A	tautomer B	ΔH (A to B) (kcal/mol)	ΔG (A to B) (kcal/mol)
C=C(O)OC1CCCC(Cl)O1	CC(=O)OC1CCCC(Cl)O1	-24.7	-25.4
C=C(O)OC1CCCC(N)O1	CC(=O)OC1CCCC(N)O1	-24.4	-25.2
C=C(O)OC1CCCC(O)O1	CC(=O)OC1CCCC(O)O1	-24.6	-25.6
C=C(O)OC1CCCC(OC(=C)O)O1	CC(=O)OC1CCCC(OC(C)=O)O1	-49.4	-51.0
C=C(O)OC1CCCC(OC(C)=O)O1	CC(=O)OC1CCCC(OC(C)=O)O1	-25.1	-25.8